# Conformers of C#C[C@@H](C=C)OC/C=C/C(F)(F)F (computed, isolated molecules, atoms numbered as in the SMILES, hydrogens last, machine-learned potential, ±0.4 kJ/mol)

conformer	shape	ΔE (kJ/mol)
1	C2-C3-C4-C5 -3°; C2-C3-O6-C7 -62°; C3-O6-C7-C8 -179°; O6-C7-C8-C9 0°; C8-C9-C10-F11 -120°	0.0
2	C2-C3-C4-C5 -2°; C2-C3-O6-C7 -59°; C3-O6-C7-C8 -174°; O6-C7-C8-C9 1°; C8-C9-C10-F11 0°	0.1
3	C2-C3-C4-C5 -3°; C2-C3-O6-C7 66°; C3-O6-C7-C8 180°; O6-C7-C8-C9 1°; C8-C9-C10-F11 0°	0.2
4	C2-C3-C4-C5 128°; C2-C3-O6-C7 66°; C3-O6-C7-C8 -178°; O6-C7-C8-C9 2°; C8-C9-C10-F11 120°	2.0
5	C2-C3-C4-C5 -1°; C2-C3-O6-C7 -62°; C3-O6-C7-C8 172°; O6-C7-C8-C9 129°; C8-C9-C10-F11 123°	4.9